A distorted molecule, calculated positions (Å) and forces (eV/Å, ±0.009). Atoms in the order of the SMILES, hydrogens last

## NC(=O)[C@@H]1C=C(O)C1

Energy above the relaxed shape: 0.684 eV

N1: at (-1.881, -0.846, 0.336); force (-1.999, 1.165, 2.165)
C2: at (-1.003, -1.412, -0.441); force (1.689, 1.724, -0.625)
O3: at (-1.261, -2.209, -1.283); force (-0.522, -2.141, -1.604)
C4: at (0.322, -0.773, -0.321); force (3.633, 0.233, 0.352)
C5: at (0.753, -0.074, 0.973); force (-0.368, 2.328, -1.924)
C6: at (0.911, 1.152, 0.360); force (-0.269, -2.390, -0.610)
O7: at (1.277, 2.394, 0.673); force (-0.453, 0.024, -3.067)
C8: at (0.609, 0.665, -1.049); force (-0.620, -1.835, 2.017)
H9: at (-1.699, -0.076, 0.934); force (0.799, 0.340, 0.278)
H10: at (-2.835, -0.959, 0.180); force (-1.518, -0.714, -0.459)
H11: at (1.107, -1.496, -0.632); force (-0.624, 0.278, -0.026)
H12: at (0.886, -0.377, 1.966); force (0.061, -0.566, 1.241)
H13: at (1.429, 2.431, 1.564); force (0.673, 0.330, 3.494)
H14: at (1.415, 0.578, -1.747); force (0.392, 0.293, -0.390)
H15: at (-0.311, 0.971, -1.455); force (-0.872, 0.930, -0.841)

Bond to hydrogen, length, relaxed length, force on H away from its neighbour:
N1–H9 0.992 1.003 0.578
N1–H10 0.973 1.003 1.644
C4–H11 1.112 1.087 -0.614
C5–H12 1.047 1.080 1.349
O7–H13 0.905 0.962 3.568
C8–H14 1.070 1.088 0.526
C8–H15 1.051 1.089 1.359